Electron affinities of radicals, computed (isolated molecules, 298.15 K, ±0.02 eV)

{"radical": "[CH2]S(=O)(=O)C=CCN", "anion": "[CH2-]S(=O)(=O)C=CCN", "electron_affinity_ev": 2.263}
{"radical": "[CH2]S(=O)(=O)C=CCS", "anion": "[CH2-]S(=O)(=O)C=CCS", "electron_affinity_ev": 2.483}
{"radical": "CS(=O)(=O)C=CC[S]", "anion": "CS(=O)(=O)C=CC[S-]", "electron_affinity_ev": 2.797}
{"radical": "[CH2]S(=O)(=O)CC=CC#N", "anion": "[CH2-]S(=O)(=O)CC=CC#N", "electron_affinity_ev": 2.687}
{"radical": "CS(=O)(=O)[CH]C=CC#N", "anion": "CS(=O)(=O)[CH-]C=CC#N", "electron_affinity_ev": 2.914}
{"radical": "[CH2]S(=O)(=O)CC=CCN", "anion": "[CH2-]S(=O)(=O)CC=CCN", "electron_affinity_ev": 2.404}
{"radical": "CS(=O)(=O)[CH]C=CCN", "anion": "CS(=O)(=O)[CH-]C=CCN", "electron_affinity_ev": 2.132}
{"radical": "CS(=O)(=O)CC=CC[NH]", "anion": "CS(=O)(=O)CC=CC[NH-]", "electron_affinity_ev": 1.614}
{"radical": "[CH2]S(=O)(=O)CC=CCO", "anion": "[CH2-]S(=O)(=O)CC=CCO", "electron_affinity_ev": 2.545}
{"radical": "CS(=O)(=O)[CH]C=CCO", "anion": "CS(=O)(=O)[CH-]C=CCO", "electron_affinity_ev": 2.320}
{"radical": "CS(=O)(=O)CC=CC[O]", "anion": "CS(=O)(=O)CC=CC[O-]", "electron_affinity_ev": 2.856}
{"radical": "[CH2]S(=O)(=O)CC=CF", "anion": "[CH2-]S(=O)(=O)CC=CF", "electron_affinity_ev": 2.391}
{"radical": "CS(=O)(=O)[CH]C=CF", "anion": "CS(=O)(=O)[CH-]C=CF", "electron_affinity_ev": 2.135}
{"radical": "[CH2]S(=O)(=O)CC=CN", "anion": "[CH2-]S(=O)(=O)CC=CN", "electron_affinity_ev": 2.282}
{"radical": "CS(=O)(=O)[CH]C=CN", "anion": "CS(=O)(=O)[CH-]C=CN", "electron_affinity_ev": 1.437}
{"radical": "CS(=O)(=O)CC=C[NH]", "anion": "CS(=O)(=O)CC=C[NH-]", "electron_affinity_ev": 2.046}
{"radical": "[CH2]S(=O)(=O)CC=CO", "anion": "[CH2-]S(=O)(=O)CC=CO", "electron_affinity_ev": 2.576}
{"radical": "CS(=O)(=O)[CH]C=CO", "anion": "CS(=O)(=O)[CH-]C=CO", "electron_affinity_ev": 1.886}
{"radical": "CS(=O)(=O)CC=C[O]", "anion": "CS(=O)(=O)CC=C[O-]", "electron_affinity_ev": 2.691}